**Geometry, calculated (gas phase, Å, at the energy minimum)**

COc1cccc(NCc2nncc3cnc4c(c23)CCC4)c1, C18H18N4O:

41
COc1cccc(NCc2nncc3cnc4c(c23)CCC4)c1
C -0.8813 5.6250 -1.8672
O -0.6155 4.3479 -1.3235
C -0.1214 3.4093 -2.1786
C 0.1266 3.6328 -3.5259
C 0.6367 2.5759 -4.2868
C 0.8956 1.3407 -3.7317
C 0.6418 1.1211 -2.3658
N 0.9380 -0.1090 -1.8138
C 0.4057 -0.4747 -0.5362
C 0.5469 -1.9538 -0.2879
N 0.9193 -2.6737 -1.3137
N 1.0802 -4.0284 -1.2223
C 0.8676 -4.6001 -0.0705
C 0.4623 -3.9080 1.0995
C 0.2492 -4.5659 2.3283
N -0.1305 -3.9455 3.4266
C -0.3295 -2.6158 3.3204
C -0.1565 -1.8580 2.1730
C 0.2729 -2.5189 1.0041
C -0.4574 -0.4083 2.4687
C -1.2344 -0.4792 3.7978
C -0.7489 -1.7633 4.4826
C 0.1294 2.1634 -1.5981
H -1.2553 6.2283 -1.0468
H -1.6367 5.5703 -2.6529
H 0.0256 6.0794 -2.2695
H -0.0649 4.5869 -3.9888
H 0.8315 2.7344 -5.3384
H 1.2938 0.5363 -4.3352
H 1.0420 -0.8882 -2.4451
H 0.9200 0.0663 0.2632
H -0.6597 -0.2137 -0.4508
H 1.0170 -5.6729 -0.0425
H 0.4019 -5.6371 2.3923
H -1.0300 0.0862 1.6878
H 0.4760 0.1484 2.5902
H -1.0940 0.4103 4.4068
H -2.2985 -0.5704 3.5794
H 0.1170 -1.5764 5.1228
H -1.5066 -2.2504 5.0922
H -0.0761 2.0487 -0.5437

Rotational constants (GHz): 0.465, 0.131, 0.103

C[C@]1(B(O)O)CCC[C@H]1N, C6H14BNO2:

24
C[C@]1(B(O)O)CCC[C@H]1N
C -1.9148 -0.2893 0.7558
C -0.5394 0.1426 0.2423
B 0.2312 0.9225 1.4184
O 1.1526 0.3252 2.2039
O -0.0539 2.2302 1.7066
C -0.6380 0.9879 -1.0357
C 0.7742 0.9311 -1.6417
C 1.3757 -0.3995 -1.1322
C 0.2593 -1.0492 -0.3133
N 0.7896 -1.9478 0.7192
H -2.5193 0.5684 1.0537
H -1.8349 -0.9420 1.6276
H -2.4599 -0.8274 -0.0246
H 1.2645 -0.5971 1.9061
H -0.7011 2.6068 1.1118
H -0.9823 2.0102 -0.8689
H -1.3604 0.5224 -1.7133
H 1.3695 1.7726 -1.2888
H 0.7520 0.9865 -2.7282
H 2.2306 -0.2151 -0.4797
H 1.7125 -1.0462 -1.9418
H -0.4087 -1.5891 -0.9997
H 0.0462 -2.5122 1.1114
H 1.4549 -2.5918 0.3110

Rotational constants (GHz): 1.523, 1.284, 1.107

C[C@]1(B(O)O)CCC[C@@H]1N, C6H14BNO2:

24
C[C@]1(B(O)O)CCC[C@@H]1N
C 0.5670 0.4894 1.5088
C 0.3896 0.4191 -0.0180
B 1.7762 0.7993 -0.7038
O 2.7298 -0.1443 -0.8873
O 2.0839 2.0689 -1.1087
C -0.8268 1.2567 -0.4346
C -2.0628 0.3929 -0.0878
C -1.5469 -1.0594 -0.0079
C -0.0783 -0.9863 -0.4501
N 0.8191 -2.0450 0.0134
H 0.8231 1.5052 1.8118
H 1.3734 -0.1599 1.8518
H -0.3455 0.2109 2.0402
H 2.3917 -1.0041 -0.5858
H 1.3629 2.6803 -0.9634
H -0.8000 1.4406 -1.5115
H -0.8562 2.2281 0.0622
H -2.4936 0.6985 0.8642
H -2.8431 0.5079 -0.8376
H -1.5964 -1.4351 1.0155
H -2.1208 -1.7475 -0.6276
H -0.0452 -1.0168 -1.5433
H 0.5758 -2.9288 -0.4145
H 0.7230 -2.1707 1.0138

Rotational constants (GHz): 1.858, 1.156, 0.885

C=C[C@H](OC(=O)CCCO)c1ccncc1, C12H15NO3:

31
C=C[C@H](OC(=O)CCCO)c1ccncc1
C 1.3331 -3.0880 -0.6168
C 1.5688 -2.2872 0.4185
C 0.9155 -0.9619 0.6582
O 0.0092 -0.7032 -0.4298
C -0.9972 0.1468 -0.1656
O -1.1804 0.6482 0.9173
C -1.8106 0.4118 -1.4044
C -3.1592 1.0473 -1.1043
C -4.1831 0.0403 -0.6064
O -3.7074 -0.7502 0.4693
C 1.9231 0.1613 0.7495
C 2.9022 0.3206 -0.2269
C 3.7924 1.3795 -0.1143
N 3.7745 2.2627 0.8891
C 2.8329 2.0980 1.8196
C 1.8892 1.0760 1.7931
H 0.6199 -2.8230 -1.3826
H 1.8503 -4.0313 -0.7080
H 2.2893 -2.5697 1.1769
H 0.3382 -0.9911 1.5830
H -1.9170 -0.5244 -1.9524
H -1.2003 1.0715 -2.0253
H -3.0237 1.8381 -0.3649
H -3.5521 1.5154 -2.0080
H -4.4267 -0.6656 -1.4008
H -5.1048 0.5599 -0.3296
H -3.2710 -0.1672 1.0968
H 2.9723 -0.3700 -1.0561
H 4.5615 1.5272 -0.8612
H 2.8290 2.8213 2.6247
H 1.1320 1.0069 2.5612

Rotational constants (GHz): 0.880, 0.302, 0.258

ClCCCc1ccc(Cl)cc1, C9H10Cl2:

21
ClCCCc1ccc(Cl)cc1
Cl -3.2033 0.8778 -0.9569
C -2.2175 0.9651 0.5371
C -1.0553 1.9224 0.3810
C -0.0441 1.5006 -0.6880
C 0.5541 0.1494 -0.4058
C 1.5285 -0.0035 0.5816
C 2.0551 -1.2517 0.8879
C 1.5971 -2.3652 0.1955
Cl 2.2501 -3.9262 0.5661
C 0.6293 -2.2450 -0.7907
C 0.1148 -0.9862 -1.0843
H -1.8797 -0.0478 0.7390
H -2.8907 1.2847 1.3259
H -0.5538 1.9774 1.3514
H -1.4365 2.9186 0.1542
H 0.7458 2.2516 -0.7340
H -0.5348 1.4878 -1.6608
H 1.8870 0.8660 1.1183
H 2.8126 -1.3658 1.6491
H 0.2863 -3.1228 -1.3179
H -0.6449 -0.8872 -1.8487

Rotational constants (GHz): 1.855, 0.360, 0.326

OCc1cccc2cc(Cl)[nH]c12, C9H8ClNO:

20
OCc1cccc2cc(Cl)[nH]c12
O -1.0120 2.6352 -0.6117
C -1.3774 1.4282 -1.2795
C -0.4685 0.2839 -0.9414
C 0.0011 -0.6086 -1.8916
C 0.8054 -1.7067 -1.5388
C 1.1697 -1.9360 -0.2246
C 0.7290 -1.0427 0.7616
C 0.9153 -0.9526 2.1814
C 0.2326 0.1595 2.5775
Cl 0.0747 0.8362 4.1347
N -0.3895 0.7621 1.5139
C -0.0810 0.0467 0.3804
H -0.1216 2.8630 -0.8892
H -1.4080 1.5723 -2.3615
H -2.3930 1.2205 -0.9420
H -0.2673 -0.4588 -2.9297
H 1.1445 -2.3800 -2.3131
H 1.7884 -2.7835 0.0358
H 1.4701 -1.6128 2.8233
H -0.8124 1.6740 1.5143

Rotational constants (GHz): 1.296, 0.621, 0.427